Geometry and vibrations (computed, isolated molecules, Å, at the energy minimum):

COC[C@@H](O)/C=C/c1ccc(C#N)cc1, C12H13NO2:

28
COC[C@@H](O)/C=C/c1ccc(C#N)cc1
C 0.0325 1.4919 -1.9310
C 0.3720 4.9764 -3.1825
C 1.0092 -4.6489 2.2250
H 1.1901 -2.2324 1.3349
C -0.3386 3.0126 -0.1082
O -0.0466 -3.7321 2.0367
H -1.0243 -1.9443 2.9514
C -0.2691 1.6977 -0.5785
H 1.2149 -5.2027 1.3049
C 0.1595 3.8685 -2.2983
C 0.2659 -2.7569 1.0663
H 0.1136 0.4876 -2.3214
C -0.5110 0.6009 0.3645
H -0.1913 5.1039 -0.5788
H 0.3933 -3.2183 0.0800
C -0.6399 -0.6902 0.0471
C 0.2428 2.5600 -2.7844
H -0.6114 0.8782 1.4062
H -0.5772 -1.0240 -0.9826
H -0.5653 3.1870 0.9347
N 0.5393 5.8726 -3.8970
H 0.7008 -5.3434 3.0003
O -1.0509 -1.2064 2.3347
H 1.9219 -4.1356 2.5391
C -0.1297 4.0925 -0.9528
H 0.4758 2.3931 -3.8259
H -1.7911 -2.3193 0.7646
C -0.8856 -1.7685 1.0510

Vibrational wavenumbers, cm⁻¹: 13, 38, 61, 70, 96, 124, 140, 171, 201, 218, 236, 287, 304, 372, 406, 432, 435, 469, 482, 537, 552, 563, 638, 657, 732, 762, 824, 848, 866, 878, 905, 974, 988, 989, 1003, 1020, 1038, 1106, 1128, 1160, 1184, 1190, 1197, 1223, 1230, 1232, 1247, 1271, 1298, 1320, 1332, 1351, 1368, 1407, 1438, 1453, 1481, 1502, 1506, 1522, 1547, 1604, 1656, 1712, 2279, 2984, 2988, 3004, 3038, 3064, 3147, 3159, 3182, 3188, 3194, 3210, 3211, 3808
Zero-point energy: 594.8 kJ/mol
Entropy at 298.15 K (vibrations below 60 cm^-1 counted as 60): 514.0 J/(mol K)
Rotational constants (GHz): 2.400, 0.179, 0.171

COC[C@@H](O)/C=C/c1ccc(OC)cc1, C12H16O3:

31
COC[C@@H](O)/C=C/c1ccc(OC)cc1
O -4.4074 0.6010 -2.6767
C 3.4096 -0.2591 1.0726
C -1.1698 1.0244 -1.1358
H -6.0145 -0.0410 -1.5330
H 5.5344 -1.7919 0.9451
H -0.1649 -0.9308 1.5253
O 4.4389 -0.4090 2.0285
H 3.1692 -1.2209 0.6071
C -3.4112 -0.5906 -0.8030
O 2.5515 1.4940 2.4646
H -2.2612 1.9145 -2.7579
C -1.1683 0.0657 -0.1106
H 6.3849 -0.9124 2.2341
H -4.2680 -1.2295 -0.6560
C -0.0423 -0.1259 0.8064
H -0.3079 1.6594 -1.2839
C -3.3901 0.3699 -1.8066
H -2.3262 -1.4782 0.8118
C 1.0894 0.5845 0.8507
H 1.2619 1.4188 0.1802
H -6.2663 0.1518 -3.2812
C -5.5716 -0.1858 -2.5199
C 2.1985 0.2894 1.8032
H 1.8697 -0.4600 2.5315
C -2.3016 -0.7295 0.0301
H 5.9994 -0.0928 0.7044
C 5.6505 -0.8234 1.4394
H -5.3551 -1.2452 -2.6677
C -2.2585 1.1762 -1.9691
H 3.7203 0.4450 0.2908
H 3.4065 1.3315 2.8755

Vibrational wavenumbers, cm⁻¹: 14, 37, 56, 66, 93, 103, 126, 174, 198, 213, 235, 257, 268, 336, 360, 373, 416, 438, 442, 465, 526, 541, 551, 609, 650, 729, 774, 817, 833, 859, 864, 922, 948, 976, 992, 992, 1029, 1082, 1091, 1114, 1125, 1132, 1176, 1183, 1188, 1197, 1214, 1224, 1234, 1250, 1273, 1286, 1311, 1330, 1342, 1353, 1359, 1403, 1446, 1460, 1480, 1480, 1501, 1506, 1507, 1518, 1521, 1555, 1624, 1661, 1713, 2986, 3002, 3009, 3022, 3041, 3061, 3090, 3135, 3144, 3159, 3162, 3173, 3192, 3209, 3220, 3797
Zero-point energy: 685.0 kJ/mol
Entropy at 298.15 K (vibrations below 60 cm^-1 counted as 60): 528.0 J/(mol K)
Rotational constants (GHz): 2.225, 0.167, 0.167

COC[C@@H](O)/C=C\c1ccc(OC)cc1, C12H16O3:

31
COC[C@@H](O)/C=C\c1ccc(OC)cc1
H -2.5290 3.4635 0.0267
O 1.2195 -3.7525 0.3790
C 0.3958 2.1908 1.1996
C -1.6321 2.8668 0.0835
C 0.7556 -3.1521 -0.8115
H -2.1366 5.2676 1.3688
C 1.0306 -1.6677 -0.7015
H 1.5903 0.7317 0.1970
H 1.4650 -5.5387 1.2913
C -1.3329 1.9805 -0.9483
C -0.7642 2.9673 1.1669
H 1.6973 -5.5794 -0.4717
H -0.3175 -3.3323 -0.9428
H 0.0586 -5.4581 0.2080
O 2.4221 -1.4580 -0.4751
C 0.6228 -0.9675 -1.9583
C -0.1982 1.1729 -0.9171
C 0.6752 1.3077 0.1728
H 1.2917 -3.5641 -1.6756
H -3.0196 3.9640 2.2014
H -2.0095 1.9094 -1.7905
C 1.1013 -5.1568 0.3422
H -2.1028 5.1607 3.1420
H 0.7824 -1.5112 -2.8829
O -0.9521 3.7959 2.2282
C 0.0606 0.2466 -2.0281
H 1.0690 2.3030 2.0375
H 2.6764 -2.0974 0.1991
C -2.1237 4.5869 2.2218
H -0.2531 0.5959 -3.0061
H 0.4571 -1.2756 0.1437

Vibrational wavenumbers, cm⁻¹: 26, 58, 64, 79, 98, 118, 145, 155, 193, 233, 242, 267, 306, 333, 372, 383, 426, 442, 459, 503, 506, 551, 581, 636, 680, 726, 752, 782, 826, 842, 866, 914, 953, 986, 994, 1005, 1031, 1065, 1082, 1108, 1121, 1138, 1173, 1183, 1188, 1200, 1212, 1217, 1232, 1248, 1275, 1284, 1296, 1336, 1346, 1357, 1395, 1426, 1448, 1472, 1480, 1482, 1501, 1506, 1507, 1518, 1522, 1556, 1619, 1660, 1697, 2984, 3002, 3021, 3023, 3041, 3060, 3089, 3138, 3144, 3158, 3160, 3174, 3189, 3205, 3219, 3784
Zero-point energy: 686.5 kJ/mol
Entropy at 298.15 K (vibrations below 60 cm^-1 counted as 60): 520.8 J/(mol K)
Rotational constants (GHz): 1.305, 0.229, 0.215

COC/C=C/[C@@H](O)C(F)(F)F, C6H9F3O2:

20
COC/C=C/[C@@H](O)C(F)(F)F
H 3.8537 -0.4180 -1.2962
C -0.3552 -0.0236 0.5934
O -1.9204 1.6292 1.2995
F -3.8329 -0.2971 1.7038
H 2.8149 -0.7949 -2.6895
H 1.2834 0.8917 -1.9925
F -2.4754 -1.8899 1.1696
C -2.7425 -0.5957 0.9744
O 1.8536 -0.7296 -0.8554
C 2.9953 -1.0079 -1.6316
F -3.0641 -0.4280 -0.3027
H -2.6727 1.7959 1.8716
H 2.3167 1.2631 -0.6128
C 1.4884 0.6234 -0.9470
H -0.0017 -1.0452 0.6062
C -1.5698 0.2740 1.4131
C 0.2784 0.8998 -0.1214
H 3.2182 -2.0637 -1.5123
H -1.3836 -0.0028 2.4572
H -0.0842 1.9193 -0.1277

Vibrational wavenumbers, cm⁻¹: 46, 62, 67, 87, 139, 205, 222, 243, 255, 279, 320, 333, 378, 433, 524, 574, 586, 691, 724, 800, 884, 916, 997, 1004, 1048, 1080, 1164, 1173, 1180, 1188, 1210, 1223, 1250, 1272, 1306, 1325, 1338, 1400, 1424, 1434, 1482, 1501, 1506, 1522, 1741, 2965, 2990, 2997, 3014, 3054, 3145, 3190, 3204, 3843
Zero-point energy: 400.4 kJ/mol
Entropy at 298.15 K (vibrations below 60 cm^-1 counted as 60): 455.3 J/(mol K)
Rotational constants (GHz): 2.226, 0.489, 0.441

COC/C=C/[C@@H](O)[C@@H]1CO1, C7H12O3:

22
COC/C=C/[C@@H](O)[C@@H]1CO1
C 0.9587 -0.3040 -0.4967
H 2.1196 1.8436 0.4182
C -2.2434 -1.0853 -1.0430
H -0.6590 3.1196 2.2123
O -1.9265 -2.2480 -1.8344
H 1.2654 0.4097 -1.2557
O 0.0207 -2.4234 0.0577
H 0.2230 3.1950 0.6704
C 1.8225 1.2217 1.2719
C 0.3001 -1.5475 -1.0070
C -0.9728 -1.1881 -1.7478
H 2.7135 0.9888 1.8535
H 0.9715 -2.0342 -1.7270
H -3.0312 -0.4682 -1.4526
H -0.8385 -0.6298 -2.6680
H -0.7722 1.7751 1.0554
H 0.8632 -0.7527 1.5421
C 1.1719 -0.0376 0.7899
H -0.6024 -3.0718 -0.2883
C -0.1115 2.5357 1.4785
O 0.9893 1.9615 2.1467
H -2.2619 -1.2600 0.0239

Vibrational wavenumbers, cm⁻¹: 33, 54, 87, 115, 143, 179, 227, 272, 292, 349, 376, 426, 475, 493, 617, 712, 784, 847, 870, 928, 951, 983, 1001, 1012, 1041, 1101, 1107, 1155, 1161, 1175, 1185, 1200, 1218, 1250, 1270, 1298, 1320, 1335, 1370, 1400, 1414, 1454, 1476, 1496, 1500, 1518, 1530, 1728, 2977, 2990, 2996, 3057, 3093, 3127, 3137, 3141, 3143, 3184, 3227, 3779
Zero-point energy: 489.2 kJ/mol
Entropy at 298.15 K (vibrations below 60 cm^-1 counted as 60): 435.0 J/(mol K)
Rotational constants (GHz): 2.533, 0.638, 0.567